## Calculated bonds broken and formed (gas phase, 298.15 K, bond dissociation enthalpies in kcal/mol, from a machine-learned potential, ±0.4 kcal/mol)

BrCC1CO1 + [H][H] -> CC1CO1 + Br: ΔH -14.7 kcal/mol
  broken: C-Br in BrCC1CO1 68.1, H-H in [H][H] 104.1
  formed: C-H in CC1CO1 99.7, Br-H in Br 87.2

BrCc1ccco1 + N -> NBr + Cc1ccco1: ΔH 22.6 kcal/mol
  broken: Br-C in BrCc1ccco1 54.5, N-H in N 107.2
  formed: Br-N in NBr 52.1, C-H in Cc1ccco1 87.0